# Calculated bonds broken and formed (gas phase, 298.15 K, bond dissociation enthalpies in kJ/mol, machine-learned potential, ±3 kJ/mol)

CC(=O)CCC(=O)NCc1ccc(Cl)cc1 + hydrogen ([H][H]) → CC(=O)CCC(N)=O + Cc1ccc(Cl)cc1
Broken: N-C in CC(=O)CCC(=O)NCc1ccc(Cl)cc1 357.0, H-H in hydrogen ([H][H]) 435.4
Formed: N-H in CC(=O)CCC(N)=O 469.0, C-H in Cc1ccc(Cl)cc1 373.9
ΔH = 792.4 - 842.9 = -50.5 kJ/mol